Reaction thermochemistry (computed, gas phase, 298.15 K, machine-learned potential, ±0.5 kcal/mol):

| reaction | type | reaction enthalpy (kcal/mol) |
| --- | --- | --- |
| COCCO[SiH3] + C (methane) → CCOC + CO[SiH3] | exchange of groups with methane | 6.0 |
| COCCO[SiH3] + ClCl (chlorine) → COCC(Cl)O[SiH3] + Cl (hydrogen chloride) | chlorination of a saturated carbon | -31.1 |
| COCCO[SiH3] + C (methane) → CCO[SiH3] + COC (dimethyl ether) | exchange of groups with methane | 5.8 |
| COCCO[SiH3] + ClCl (chlorine) → COC(Cl)CO[SiH3] + Cl (hydrogen chloride) | chlorination of a saturated carbon | -34.2 |
| COC[SiH2]OC + ClCl (chlorine) → COC[SiH2]OCCl + Cl (hydrogen chloride) | chlorination of a saturated carbon | -31.7 |
| COC[SiH2]OC + ClCl (chlorine) → CO[SiH2]C(Cl)OC + Cl (hydrogen chloride) | chlorination of a saturated carbon | -32.6 |
| COC[SiH2]OCN + ClCl (chlorine) → COC(Cl)[SiH2]OCN + Cl (hydrogen chloride) | chlorination of a saturated carbon | -33.5 |
| COC[SiH2]OCN + ClCl (chlorine) → COC[SiH2]OC(N)Cl + Cl (hydrogen chloride) | chlorination of a saturated carbon | -34.0 |
| CO[SiH2]Br + ClCl (chlorine) → ClCO[SiH2]Br + Cl (hydrogen chloride) | chlorination of a saturated carbon | -30.5 |